# Calculated conformers (isolated molecules, atoms numbered as in the SMILES, hydrogens last, machine-learned potential, ±0.004 eV)

## CC(C)[C@@H]1[C@@H]([P@@](C)CCCC[C@H]2CCCS2)[C@H]2C[C@@H]2CC[C@@H]1C

{"conformer": "1", "shape": "C1-C2-C4-C5 43°; C4-C5-P6-C7 -153°; C5-P6-C8-C9 98°; P6-C8-C9-C10 60°; C8-C9-C10-C11 180°", "energy_above_the_lowest_ev": 0.000}
{"conformer": "2", "shape": "C1-C2-C4-C5 -62°; C4-C5-P6-C7 -156°; C5-P6-C8-C9 -167°; P6-C8-C9-C10 179°; C8-C9-C10-C11 63°", "energy_above_the_lowest_ev": 0.013}
{"conformer": "3", "shape": "C1-C2-C4-C5 169°; C4-C5-P6-C7 -152°; C5-P6-C8-C9 100°; P6-C8-C9-C10 -173°; C8-C9-C10-C11 -180°", "energy_above_the_lowest_ev": 0.020}
{"conformer": "4", "shape": "C1-C2-C4-C5 -81°; C4-C5-P6-C7 -159°; C5-P6-C8-C9 125°; P6-C8-C9-C10 -70°; C8-C9-C10-C11 171°", "energy_above_the_lowest_ev": 0.064}
{"conformer": "5", "shape": "C1-C2-C4-C5 -81°; C4-C5-P6-C7 -171°; C5-P6-C8-C9 -65°; P6-C8-C9-C10 170°; C8-C9-C10-C11 179°", "energy_above_the_lowest_ev": 0.142}

## CC(C)[C@@H]1[C@@H]([P@@](C)CCCC[C@H]2CCCS2)[C@H]2C[C@@H]2CC[C@H]1C

{"conformer": "1", "shape": "C1-C2-C4-C5 167°; C4-C5-P6-C7 -153°; C5-P6-C8-C9 -171°; P6-C8-C9-C10 -57°; C8-C9-C10-C11 -57°", "energy_above_the_lowest_ev": 0.000}
{"conformer": "2", "shape": "C1-C2-C4-C5 -71°; C4-C5-P6-C7 -153°; C5-P6-C8-C9 -165°; P6-C8-C9-C10 -65°; C8-C9-C10-C11 -177°", "energy_above_the_lowest_ev": 0.013}
{"conformer": "3", "shape": "C1-C2-C4-C5 169°; C4-C5-P6-C7 -154°; C5-P6-C8-C9 96°; P6-C8-C9-C10 56°; C8-C9-C10-C11 180°", "energy_above_the_lowest_ev": 0.032}
{"conformer": "4", "shape": "C1-C2-C4-C5 -148°; C4-C5-P6-C7 84°; C5-P6-C8-C9 54°; P6-C8-C9-C10 53°; C8-C9-C10-C11 179°", "energy_above_the_lowest_ev": 0.127}
{"conformer": "5", "shape": "C1-C2-C4-C5 -77°; C4-C5-P6-C7 -166°; C5-P6-C8-C9 -65°; P6-C8-C9-C10 170°; C8-C9-C10-C11 -178°", "energy_above_the_lowest_ev": 0.132}

## CC(C)[C@@H]1[C@@H]([P@](C)CCCC[C@@H]2CCCS2)[C@@H]2C[C@@H]2CC[C@H]1C

{"conformer": "1", "shape": "C1-C2-C4-C5 -68°; C4-C5-P6-C7 179°; C5-P6-C8-C9 -158°; P6-C8-C9-C10 177°; C8-C9-C10-C11 -54°", "energy_above_the_lowest_ev": 0.000}
{"conformer": "2", "shape": "C1-C2-C4-C5 81°; C4-C5-P6-C7 -177°; C5-P6-C8-C9 -160°; P6-C8-C9-C10 68°; C8-C9-C10-C11 171°", "energy_above_the_lowest_ev": 0.003}
{"conformer": "3", "shape": "C1-C2-C4-C5 -68°; C4-C5-P6-C7 -170°; C5-P6-C8-C9 -158°; P6-C8-C9-C10 -62°; C8-C9-C10-C11 177°", "energy_above_the_lowest_ev": 0.012}
{"conformer": "4", "shape": "C1-C2-C4-C5 65°; C4-C5-P6-C7 52°; C5-P6-C8-C9 -73°; P6-C8-C9-C10 180°; C8-C9-C10-C11 -172°", "energy_above_the_lowest_ev": 0.041}
{"conformer": "5", "shape": "C1-C2-C4-C5 -79°; C4-C5-P6-C7 176°; C5-P6-C8-C9 178°; P6-C8-C9-C10 65°; C8-C9-C10-C11 180°", "energy_above_the_lowest_ev": 0.044}

## O=S(=O)(CCl)NCF

{"conformer": "1", "shape": "O1-S2-C4-Cl5 172°; O1-S2-N6-C7 -38°; S2-N6-C7-F8 -75°", "energy_above_the_lowest_ev": 0.000}
{"conformer": "2", "shape": "O1-S2-C4-Cl5 -67°; O1-S2-N6-C7 -39°; S2-N6-C7-F8 -79°", "energy_above_the_lowest_ev": 0.096}
{"conformer": "3", "shape": "O1-S2-C4-Cl5 50°; O1-S2-N6-C7 -28°; S2-N6-C7-F8 -100°", "energy_above_the_lowest_ev": 0.105}